Conformers of CP(C)C[Si](C)(C)c1cccc(Cl)c1, computed (gas phase, atoms numbered as in the SMILES, hydrogens last, ±0.4 kJ/mol)

| conformer | shape | ΔE (kJ/mol) |
| --- | --- | --- |
| 1 | C1-P2-C4-Si5 -82°; P2-C4-Si5-C6 -178°; C4-Si5-C8-C9 -111° | 0.0 |
| 2 | C1-P2-C4-Si5 -170°; P2-C4-Si5-C6 -166°; C4-Si5-C8-C9 -66° | 3.4 |
| 3 | C1-P2-C4-Si5 -173°; P2-C4-Si5-C6 -57°; C4-Si5-C8-C9 -95° | 4.1 |
| 4 | C1-P2-C4-Si5 171°; P2-C4-Si5-C6 -64°; C4-Si5-C8-C9 178° | 4.4 |
| 5 | C1-P2-C4-Si5 171°; P2-C4-Si5-C6 -65°; C4-Si5-C8-C9 -1° | 4.7 |